Heats of reaction (computed, gas phase, 298.15 K, from a machine-learned potential, ±0.03 eV)

reaction	reaction enthalpy (eV)	ΔG (eV)
CC(C)(CC1CC=CCC1)S(C)(=O)=O ⇌ C=CCC(C)(C)S(C)(=O)=O + 1,3-butadiene (C=CC=C)	1.627	0.967
CN(C)COCOCc1ccc(Cl)cc1 + hydrogen chloride (Cl) ⇌ CN(C)COCOCc1ccccc1 + chlorine (ClCl)	1.254	1.235
CC(=NCCl)c1ccc(C)cc1 + hydrogen chloride (Cl) ⇌ CN=C(C)c1ccc(C)cc1 + chlorine (ClCl)	1.277	1.233
CC#CC(C)CS + acetaldehyde (CC=O) ⇌ CC#CC(CS)CC=O + methane (C)	-0.123	-0.019
CNC(=O)NOC + water (O) ⇌ CONC(=O)O + methylamine (CN)	0.379	0.358
O=CNC(=O)CC(=O)O + hydrogen ([H][H]) ⇌ O=C(O)CC(=O)NCO	-0.498	-0.113
acetic acid (CC(=O)O) + CC(C)(C)c1cscc1O ⇌ CC(=O)Oc1cscc1C(C)(C)C + water (O)	0.046	0.111
Nc1ccc(-c2ncc([N+](=O)[O-])cn2)cc1 + water (O) ⇌ Nc1ccc(-c2ncccn2)cc1 + nitric acid (O[N+](=O)[O-])	1.203	1.139